Molecules in contact, calculated (gas phase, best geometry found, against the relaxed molecules far apart, ±0.4 kJ/mol):

pair: energy gained on contact (kJ/mol) | closest contact
C=O (formaldehyde) with c1ccc2[nH]ccc2c1 (indole): 25.7 | O···H 2.07 Å

20
C=O and c1ccc2[nH]ccc2c1, energy gained on contact 25.7 kJ/mol
C 0.629 -2.398 -2.323
O 1.712 -1.874 -2.442
H -0.213 -1.872 -1.851
H 0.451 -3.422 -2.678
C -0.970 0.078 2.560
C -0.052 -0.913 2.165
C 0.613 -0.833 0.954
C 0.333 0.266 0.139
N 0.835 0.599 -1.094
C 0.257 1.777 -1.507
C -0.612 2.227 -0.553
C -0.584 1.272 0.516
C -1.239 1.166 1.751
H -1.466 -0.015 3.515
H 0.142 -1.748 2.824
H 1.333 -1.584 0.659
H 1.451 0.016 -1.638
H 0.520 2.207 -2.457
H -1.196 3.129 -0.605
H -1.942 1.925 2.066